Reaction enthalpies from bond strengths (calculated, gas phase, 298.15 K, bond dissociation enthalpies in kcal/mol, machine-learned potential, ±0.5 kcal/mol):

formamide (NC=O) + hydrogen peroxide (OO) -> water (O) + O=CNO
Broken: H-N in formamide (NC=O) 113.4, O-O in hydrogen peroxide (OO) 50.1
Formed: H-O in water (O) 118.6, N-O in O=CNO 70.7
ΔH = 163.5 - 189.3 = -25.8 kcal/mol

CC(C)CCCCl + ammonia (N) -> CC(C)CC(N)CCl + hydrogen ([H][H])
Broken: C-H in CC(C)CCCCl 97.6, N-H in ammonia (N) 107.2
Formed: C-N in CC(C)CC(N)CCl 85.6, H-H in hydrogen ([H][H]) 104.1
ΔH = 204.8 - 189.7 = 15.1 kcal/mol

NCc1ccc(C=O)o1 + hydrogen ([H][H]) -> 2-aminomethylfuran (NCc1ccco1) + formaldehyde (C=O)
Broken: C-C in NCc1ccc(C=O)o1 106.5, H-H in hydrogen ([H][H]) 104.1
Formed: C-H in 2-aminomethylfuran (NCc1ccco1) 119.7, C-H in formaldehyde (C=O) 88.1
ΔH = 210.6 - 207.8 = 2.8 kcal/mol

COCPC(F)F + hydrogen sulfide (S) -> FC(F)PCS + methanol (CO)
Broken: C-O in COCPC(F)F 80.2, S-H in hydrogen sulfide (S) 90.9
Formed: C-S in FC(F)PCS 70.2, O-H in methanol (CO) 104.7
ΔH = 171.1 - 174.9 = -3.8 kcal/mol

CC(Br)CC#N + hydrogen sulfide (S) -> CC(S)CC#N + hydrogen bromide (Br)
Broken: C-Br in CC(Br)CC#N 70.6, S-H in hydrogen sulfide (S) 90.9
Formed: C-S in CC(S)CC#N 74.7, Br-H in hydrogen bromide (Br) 87.2
ΔH = 161.5 - 161.9 = -0.4 kcal/mol

COC(C)(O)C(=O)O + methane (C) -> methanol (CO) + COC(C)C(=O)O
Broken: O-C in COC(C)(O)C(=O)O 89.8, C-H in methane (C) 104.7
Formed: O-C in methanol (CO) 91.8, C-H in COC(C)C(=O)O 86.0
ΔH = 194.5 - 177.8 = 16.7 kcal/mol

CPc1ccccc1 + methane (C) -> toluene (Cc1ccccc1) + methylphosphine (CP)
Broken: C-P in CPc1ccccc1 84.1, C-H in methane (C) 104.7
Formed: C-C in toluene (Cc1ccccc1) 103.0, P-H in methylphosphine (CP) 81.1
ΔH = 188.8 - 184.1 = 4.7 kcal/mol